**Calculated enthalpies of homolysis (isolated molecules, 298.15 K, from a machine-learned potential, ±2 kJ/mol)**

FC(F)Cc1nnn[nH]1:

bond: radicals formed | enthalpy of homolysis (kJ/mol)
- C-C: F[CH]F + [CH2]c1nnn[nH]1 | 363
- C-H: FC(F)[CH]c1nnn[nH]1 + [H] | 395
- C-H: F[C](F)Cc1nnn[nH]1 + [H] | 430
- N-H: FC(F)CC1=NN=N[N]1 + [H] | 464
- C-C: [CH2]C(F)F + [c]1nnn[nH]1 | 484
- C-F: [F] + F[CH]Cc1nnn[nH]1 | 507

FC(F)Cc1nnns1:

- C-C: F[CH]F + [CH2]c1nnns1 | 351
- C-H: FC(F)[CH]c1nnns1 + [H] | 388
- C-H: F[C](F)Cc1nnns1 + [H] | 429
- C-C: [CH2]C(F)F + [c]1nnns1 | 455
- C-F: [F] + F[CH]Cc1nnns1 | 505

FC(F)N(CCl)C1CO1:

- C-Cl: [CH2]N(C(F)F)C1CO1 + [Cl] | 336
- C-N: FC(F)[N]C1CO1 + [CH2]Cl | 351
- C-N: F[CH]F + ClC[N]C1CO1 | 385
- C-N: FC(F)[N]CCl + [CH]1CO1 | 403
- C-H: FC(F)N([CH]Cl)C1CO1 + [H] | 407
- C-H: FC(F)N(CCl)[C]1CO1 + [H] | 428
- C-H: F[C](F)N(CCl)C1CO1 + [H] | 429
- C-H: FC(F)N(CCl)C1[CH]O1 + [H] | 433
- C-F: [F] + F[CH]N(CCl)C1CO1 | 500

FC(F)N1CCCC1Cl:

- C-Cl: FC(F)N1[CH]CCC1 + [Cl] | 339
- C-N: F[CH]F + ClC1CCC[N]1 | 388
- C-H: FC(F)N1[CH]CCC1Cl + [H] | 392
- C-H: FC(F)N1CCC[C]1Cl + [H] | 395
- C-H: FC(F)N1CC[CH]C1Cl + [H] | 406
- C-H: FC(F)N1C[CH]CC1Cl + [H] | 411
- C-H: F[C](F)N1CCCC1Cl + [H] | 418
- C-F: [F] + F[CH]N1CCCC1Cl | 499

FC(F)Nc1cnon1:

- C-N: F[CH]F + [NH]c1cnon1 | 360
- N-H: FC(F)[N]c1cnon1 + [H] | 404
- C-H: F[C](F)Nc1cnon1 + [H] | 425
- C-N: [NH]C(F)F + [c]1cnon1 | 465
- C-F: [F] + F[CH]Nc1cnon1 | 501
- C-H: FC(F)Nc1[c]non1 + [H] | 502